**Computed reaction energies (isolated molecules, 298.15 K, machine-learned potential, ±3 kJ/mol)**

| reaction | reaction enthalpy (kJ/mol) | ΔG (kJ/mol) | log10 K |
| --- | --- | --- | --- |
| COC(=O)COC(=O)C(O)Cl + chlorine (ClCl) -> COC(=O)COC(=O)C(O)(Cl)Cl + hydrogen chloride (Cl) | -99 | -95 | 16.6 |
| COC(=O)COC(=O)C(O)Cl + water (O) -> COC(=O)CO + O=C(O)C(O)Cl | 7 | 0 | 0.1 |
| COC(=O)COC(=O)C(O)F + water (O) -> COC(=O)CO + O=C(O)C(O)F | 7 | 0 | 0.1 |
| COC(=O)COC(=O)C(O)F + methane (C) -> CC(O)F + COC(=O)COC=O | 12 | 2 | -0.4 |